# Bond lengths and angles of CNCc1nnnc(C)c1N (computed, gas phase, atoms numbered as in the SMILES, hydrogens last)

bond     length (Å)
C1-N2    1.460
N2-C3    1.463
C3-C4    1.503
C4:N5    1.333
N5:N6    1.320
N6:N7    1.323
N7:C8    1.332
C8-C9    1.494
C8:C10   1.397
C10-N11  1.370
C10:C4   1.396

angle       value (degrees)
C1-N2-C3    112.1
N2-C3-C4    111.7
C3-C4-N5    116.4
C3-C4-C10   122.3
N5-C4-C10   121.3
C4-N5-N6    121.0
N5-N6-N7    120.5
N6-N7-C8    121.1
N7-C8-C9    117.3
N7-C8-C10   121.2
C9-C8-C10   121.5
C8-C10-N11  123.1
C8-C10-C4   114.9
N11-C10-C4  121.9